Conformers (calculated, gas phase, atoms numbered as in the SMILES, hydrogens last, from a machine-learned potential, ±0.1 kcal/mol)

CC(=O)[C@@H]1CC[C@H](OC(F)(F)F)c2cc3cccnc3nc2N1

conformer  shape                                                                                  ΔE (kcal/mol)
1          C1-C2-C4-C5 177°; C6-C7-O8-C9 109°; C7-O8-C9-F10 62°                                   0.00
2          C1-C2-C4-C5 -59°; C6-C7-O8-C9 133°; C7-O8-C9-F10 56°; hydrogen bond N23-H···O3 2.07 Å  0.56
3          C1-C2-C4-C5 -54°; C6-C7-O8-C9 105°; C7-O8-C9-F10 -57°                                  0.75
4          C1-C2-C4-C5 69°; C6-C7-O8-C9 136°; C7-O8-C9-F10 57°                                    1.97
5          C1-C2-C4-C5 81°; C6-C7-O8-C9 133°; C7-O8-C9-F10 -63°                                   2.03

CC(=O)[C@@H]1CC[C@@H](S(=O)(=O)[C@@H]2CC[C@@H]3CCC[C@H]32)C1

conformer  shape                                                    ΔE (kcal/mol)
1          C1-C2-C4-C5 -77°; C6-C7-S8-O9 63°; C7-S8-C11-C12 174°    0.00
2          C1-C2-C4-C5 -72°; C6-C7-S8-O9 -61°; C7-S8-C11-C12 176°   0.56
3          C1-C2-C4-C5 -159°; C6-C7-S8-O9 54°; C7-S8-C11-C12 -63°   0.78
4          C1-C2-C4-C5 -158°; C6-C7-S8-O9 53°; C7-S8-C11-C12 -62°   0.91
5          C1-C2-C4-C5 -174°; C6-C7-S8-O9 -59°; C7-S8-C11-C12 179°  1.26

CC(=O)[C@@H]1CC[C@@H](S(=O)(=O)[C@@H]2CC[C@H]3CCC[C@H]32)C1

conformer  shape                                                   ΔE (kcal/mol)
1          C1-C2-C4-C5 -76°; C6-C7-S8-O9 70°; C7-S8-C11-C12 -176°  0.00
2          C1-C2-C4-C5 -90°; C6-C7-S8-O9 70°; C7-S8-C11-C12 177°   0.12
3          C1-C2-C4-C5 -98°; C6-C7-S8-O9 54°; C7-S8-C11-C12 -63°   0.41
4          C1-C2-C4-C5 -66°; C6-C7-S8-O9 71°; C7-S8-C11-C12 -180°  0.97
5          C1-C2-C4-C5 -165°; C6-C7-S8-O9 55°; C7-S8-C11-C12 -60°  0.97

CC(=O)[C@@H]1CC[C@@H](S(=O)(=O)c2cocc2Oc2nnn[nH]2)[C@@H](S)O1

conformer  shape                                                                                                                                                                                             ΔE (kcal/mol)
1          C1-C2-C4-C5 151°; C6-C7-S8-O9 -59°; C7-S8-C11-C12 107°; C14-C15-O16-C17 -16°; C15-O16-C17-N18 20°; C2 on C4 equatorial; S8 on C7 equatorial; S23 on C22 axial                                     0.00
2          C1-C2-C4-C5 147°; C6-C7-S8-O9 169°; C7-S8-C11-C12 88°; C14-C15-O16-C17 -130°; C15-O16-C17-N18 23°; C2 on C4 equatorial; S8 on C7 equatorial; S23 on C22 axial                                     0.15
3          C1-C2-C4-C5 152°; C6-C7-S8-O9 -74°; C7-S8-C11-C12 -111°; C14-C15-O16-C17 -83°; C15-O16-C17-N18 100°; C2 on C4 equatorial; S8 on C7 equatorial; S23 on C22 axial; hydrogen bond N21-H···O9 1.96 Å  1.01
4          C1-C2-C4-C5 155°; C6-C7-S8-O9 43°; C7-S8-C11-C12 112°; C14-C15-O16-C17 3°; C15-O16-C17-N18 -7°; C2 on C4 equatorial; S8 on C7 equatorial; S23 on C22 axial                                        1.62
5          C1-C2-C4-C5 153°; C6-C7-S8-O9 -64°; C7-S8-C11-C12 104°; C14-C15-O16-C17 3°; C15-O16-C17-N18 -10°; C2 on C4 equatorial; S8 on C7 equatorial; S23 on C22 axial                                      2.03

CC(=O)[C@@H]1CC[C@H](S(=O)(=O)c2cocc2Oc2nnn[nH]2)[C@H](S)O1

conformer  shape                                                                                                                                                                                          ΔE (kcal/mol)
1          C1-C2-C4-C5 126°; C6-C7-S8-O9 177°; C7-S8-C11-C12 107°; C14-C15-O16-C17 -28°; C15-O16-C17-N18 31°; C2 on C4 equatorial; S8 on C7 axial; S23 on C22 equatorial                                  0.00
2          C1-C2-C4-C5 104°; C6-C7-S8-O9 24°; C7-S8-C11-C12 92°; C14-C15-O16-C17 -126°; C15-O16-C17-N18 20°; C2 on C4 equatorial; S8 on C7 axial; S23 on C22 equatorial                                   2.84
3          C1-C2-C4-C5 153°; C6-C7-S8-O9 6°; C7-S8-C11-C12 -113°; C14-C15-O16-C17 -16°; C15-O16-C17-N18 -5°; C2 on C4 equatorial; S8 on C7 axial; S23 on C22 equatorial; hydrogen bond N21-H···O3 2.01 Å  3.21
4          C1-C2-C4-C5 99°; C6-C7-S8-O9 -73°; C7-S8-C11-C12 111°; C14-C15-O16-C17 6°; C15-O16-C17-N18 -9°                                                                                                 7.95
5          C1-C2-C4-C5 106°; C6-C7-S8-O9 54°; C7-S8-C11-C12 95°; C14-C15-O16-C17 82°; C15-O16-C17-N18 -98°; hydrogen bond N21-H···O10 1.99 Å                                                              8.02

CC(=O)[C@@H]1CC[C@@H](S)C[C@@H]1Cl

conformer  shape                                                                                              ΔE (kcal/mol)
1          C1-C2-C4-C5 176°; C6-C7-S8-H21 60°; C2 on C4 equatorial; S8 on C7 equatorial; Cl11 on C10 axial    0.00
2          C1-C2-C4-C5 175°; C6-C7-S8-H21 -176°; C2 on C4 equatorial; S8 on C7 equatorial; Cl11 on C10 axial  0.18
3          C1-C2-C4-C5 175°; C6-C7-S8-H21 -59°; C2 on C4 equatorial; S8 on C7 equatorial; Cl11 on C10 axial   0.31
4          C1-C2-C4-C5 14°; C6-C7-S8-H21 62°; C2 on C4 equatorial; S8 on C7 equatorial; Cl11 on C10 axial     0.44
5          C1-C2-C4-C5 13°; C6-C7-S8-H21 -176°; C2 on C4 equatorial; S8 on C7 equatorial; Cl11 on C10 axial   0.70